# Bond dissociation enthalpy by substituent, calculated (gas phase, 298.15 K, from a machine-learned potential, ±1.9 kJ/mol)

| substituent | molecule | product | bond dissociation enthalpy (kJ/mol) |
| --- | --- | --- | --- |
| dimethylamino | CN(C)c1ccc(C=O)o1 | CN(C)c1c[c]c(C=O)o1 + [H] | 500.4 |
| amino | Nc1ccc(C=O)o1 | Nc1c[c]c(C=O)o1 + [H] | 501.2 |
| methylthio | CSc1ccc(C=O)o1 | CSc1c[c]c(C=O)o1 + [H] | 501.8 |
| hydroxymethyl | O=Cc1ccc(CO)o1 | O=Cc1[c]cc(CO)o1 + [H] | 502.6 |
| ethyl | CCc1ccc(C=O)o1 | CCc1c[c]c(C=O)o1 + [H] | 503.4 |
| carbamoyl | NC(=O)c1ccc(C=O)o1 | NC(=O)c1c[c]c(C=O)o1 + [H] | 503.8 |
| vinyl | C=Cc1ccc(C=O)o1 | C=Cc1c[c]c(C=O)o1 + [H] | 504.2 |
| bromo | O=Cc1ccc(Br)o1 | O=Cc1[c]cc(Br)o1 + [H] | 505.6 |
| H | O=Cc1ccco1 (2-formylfuran) | O=Cc1[c]cco1 + [H] | 505.7 |
| ethynyl | C#Cc1ccc(C=O)o1 | C#Cc1c[c]c(C=O)o1 + [H] | 507.1 |
| carboxy | O=Cc1ccc(C(=O)O)o1 | O=Cc1[c]cc(C(=O)O)o1 + [H] | 508.3 |
| nitro | O=Cc1ccc([N+](=O)[O-])o1 | O=Cc1[c]cc([N+](=O)[O-])o1 + [H] | 509.4 |

| substituent | molecule | product | bond dissociation enthalpy (kJ/mol) |
| --- | --- | --- | --- |
| allyl | C=CCCC(=N)OC | C=CCC[C]=N + C[O] | 408.9 |
| carboxymethyl | COC(=N)CCC(=O)O | C[O] + N=[C]CCC(=O)O | 409.1 |
| trimethylsilyl | COC(=N)C[Si](C)(C)C | C[O] + C[Si](C)(C)C[C]=N | 409.5 |
| acetyl | COC(=N)CC(C)=O | C[O] + CC(=O)C[C]=N | 409.9 |
| methoxymethyl | COCCC(=N)OC | COCC[C]=N + C[O] | 411.4 |
| difluoromethyl | COC(=N)CC(F)F | C[O] + N=[C]CC(F)F | 413.5 |
| benzyl | COC(=N)CCc1ccccc1 | C[O] + N=[C]CCc1ccccc1 | 414.2 |
| 4-nitrophenyl | COC(=N)Cc1ccc([N+](=O)[O-])cc1 | C[O] + N=[C]Cc1ccc([N+](=O)[O-])cc1 | 415.1 |
| carboxy | COC(=N)CC(=O)O | C[O] + N=[C]CC(=O)O | 415.4 |
| methoxycarbonyl | COC(=N)CC(=O)OC | C[O] + COC(=O)C[C]=N | 418.3 |
| fluoro | COC(=N)CF | C[O] + N=[C]CF | 418.8 |
| phenoxy | COC(=N)COc1ccccc1 | C[O] + N=[C]COc1ccccc1 | 420.2 |

| substituent | molecule | product | bond dissociation enthalpy (kJ/mol) |
| --- | --- | --- | --- |
| H | C#CCC1C=CC1 | C#CCC1[CH]C=C1 + [H] | 381.3 |
| trimethylsilyl | C#CCC1C=C([Si](C)(C)C)C1 | C#CCC1[CH]C([Si](C)(C)C)=C1 + [H] | 384.6 |
| hydroxy | C#CCC1C=C(O)C1 | C#CCC1[CH]C(O)=C1 + [H] | 385.5 |
| carboxymethyl | C#CCC1C=C(CC(=O)O)C1 | C#CCC1[CH]C(CC(=O)O)=C1 + [H] | 386.0 |
| methoxymethyl | C#CCC1C=C(COC)C1 | C#CCC1[CH]C(COC)=C1 + [H] | 386.3 |
| phenoxy | C#CCC1C=C(Oc2ccccc2)C1 | C#CCC1[CH]C(Oc2ccccc2)=C1 + [H] | 387.3 |
| 2-furyl | C#CCC1C=C(c2ccco2)C1 | C#CCC1[CH]C(c2ccco2)=C1 + [H] | 388.9 |
| fluoromethyl | C#CCC1C=C(CF)C1 | C#CCC1[CH]C(CF)=C1 + [H] | 389.3 |